Enthalpies of homolysis, calculated (gas phase, 298.15 K, some bonds left out, ±0.5 kcal/mol)

CS(=O)(=O)Oc1ccc(S)o1

bond  radicals formed                                 enthalpy of homolysis (kcal/mol)
C-H   CS(=O)(=O)Oc1[c]cc(S)o1 + hydrogen atom, [H]    121.8
C-H   CS(=O)(=O)Oc1c[c]c(S)o1 + hydrogen atom, [H]    120.5
C-O   CS([O])(=O)=O + Sc1cc[c]o1                      105.4
C-H   [CH2]S(=O)(=O)Oc1ccc(S)o1 + hydrogen atom, [H]  105.1
C-S   CS(=O)(=O)Oc1cc[c]o1 + sulfanyl radical, [SH]   95.7
C-S   methyl radical, [CH3] + O=[S](=O)Oc1ccc(S)o1    78.9
S-H   CS(=O)(=O)Oc1ccc([S])o1 + hydrogen atom, [H]    72.0
O-S   C[S](=O)=O + [O]c1ccc(S)o1                      35.1

CS(=O)(=O)c1ccc(C(=O)OO)o1

bond  radicals formed                                       enthalpy of homolysis (kcal/mol)
C-H   CS(=O)(=O)c1[c]cc(C(=O)OO)o1 + hydrogen atom, [H]     122.4
C-H   CS(=O)(=O)c1c[c]c(C(=O)OO)o1 + hydrogen atom, [H]     121.6
C-H   [CH2]S(=O)(=O)c1ccc(C(=O)OO)o1 + hydrogen atom, [H]   104.4
O-H   CS(=O)(=O)c1ccc(C(=O)O[O])o1 + hydrogen atom, [H]     97.2
C-S   C[S](=O)=O + O=C(OO)c1cc[c]o1                         84.5
C-O   CS(=O)(=O)c1ccc([C]=O)o1 + [O]O                       80.6
C-S   methyl radical, [CH3] + O=C(OO)c1ccc([S](=O)=O)o1     74.2
O-O   CS(=O)(=O)c1ccc(C([O])=O)o1 + hydroxyl radical, [OH]  46.0

CS(=O)(=O)c1ccc(CC#N)o1

bond  radicals formed                                   enthalpy of homolysis (kcal/mol)
C-H   CS(=O)(=O)c1[c]cc(CC#N)o1 + hydrogen atom, [H]    122.0
C-H   CS(=O)(=O)c1c[c]c(CC#N)o1 + hydrogen atom, [H]    121.1
C-H   [CH2]S(=O)(=O)c1ccc(CC#N)o1 + hydrogen atom, [H]  104.1
C-C   CS(=O)(=O)c1cc[c]o1 + [CH2]C#N                    103.1
C-C   [CH2]c1ccc(S(C)(=O)=O)o1 + [C]#N                  102.5
C-S   C[S](=O)=O + N#CCc1cc[c]o1                        86.2
C-H   CS(=O)(=O)c1ccc([CH]C#N)o1 + hydrogen atom, [H]   80.5
C-S   methyl radical, [CH3] + N#CCc1ccc([S](=O)=O)o1    73.4